Conformers of N#CCCC(=O)C(=O)CCCO (computed, isolated molecules, atoms numbered as in the SMILES, hydrogens last, from a machine-learned potential, ±0.4 kJ/mol)

conformer: shape, energy above the lowest (kJ/mol)
- 1: C2-C3-C4-C5 63°; C3-C4-C5-O6 21°; C4-C5-C7-O8 -26°; C5-C7-C9-C10 -54°; C7-C9-C10-C11 -51°; hydrogen bond O12-H···N1 2.21 Å, 0.0
- 2: C2-C3-C4-C5 40°; C3-C4-C5-O6 -144°; C4-C5-C7-O8 29°; C5-C7-C9-C10 165°; C7-C9-C10-C11 -70°; hydrogen bond O12-H···N1 2.12 Å, 14.6
- 3: C2-C3-C4-C5 -71°; C3-C4-C5-O6 -6°; C4-C5-C7-O8 -13°; C5-C7-C9-C10 -98°; C7-C9-C10-C11 65°, 15.2
- 4: C2-C3-C4-C5 -70°; C3-C4-C5-O6 -9°; C4-C5-C7-O8 -3°; C5-C7-C9-C10 -177°; C7-C9-C10-C11 70°, 20.0
- 5: C2-C3-C4-C5 180°; C3-C4-C5-O6 0°; C4-C5-C7-O8 -1°; C5-C7-C9-C10 178°; C7-C9-C10-C11 177°, 20.5